**Computed tautomers (gas phase, 298.15 K, from a machine-learned potential, ±0.018 eV)**

tautomer A: tautomer B | ΔH (A to B) (eV) | ΔG (A to B) (eV) | B at equilibrium (%)
COCOC(O)=C(O)O: COCOC(=O)C(O)O | -1.132 | -1.163 | >99
COCOC(O)C(=O)O: COCOC(=O)C(O)O | 0.056 | 0.049 | 13
COCOC(O)=C(O)OC: COCOC(=O)C(O)OC | -1.215 | -1.225 | >99
COCOC(O)C(=O)OC: COCOC(=O)C(O)OC | 0.143 | 0.145 | <1
COCOC(O)C(=O)S: COCOC(=O)C(O)S | -0.245 | -0.257 | >99
COCOC(O)C(O)=S: COCOC(=O)C(O)S | -0.535 | -0.553 | >99
COCOC(O)=C(O)S: COCOC(=O)C(O)S | -1.106 | -1.118 | >99